**Enthalpies of isomers, calculated (gas phase, 298.15 K, ±1.1 kJ/mol)**

**C9H20N4O4S**

isomer: ΔH relative to the lowest isomer listed (kJ/mol)
- CO[C@H]1CCC[C@H](/C=N/O)N[C@H]1[C@H](N)S(N)(=O)=O: 0
- CO[C@H]1CCC[C@H](/C=N\O)N[C@@H]1[C@@H](N)S(N)(=O)=O: 3
- CO[C@H]1CCC[C@@H](/C=N/O)N[C@@H]1[C@@H](N)S(N)(=O)=O: 4
- CO[C@H]1CCC[C@H](/C=N/O)N[C@@H]1[C@H](N)S(N)(=O)=O: 5

**C13H16O**

- C=CC/C=C/OCCc1ccccc1: 0
- C=CC/C=C\OCCc1ccccc1: 2

**C15H29N5O2**

- O=C(N[C@H]1NC[C@@H]2CCC[C@H]2N1)N[C@H](O)C[C@H]1CCCCN1: 0
- O=C(N[C@H]1NC[C@H]2CCC[C@@H]2N1)N[C@@H](O)C[C@@H]1CCCCN1: 17
- O=C(N[C@H]1NC[C@H]2CCC[C@H]2N1)N[C@H](O)C[C@@H]1CCCCN1: 18
- O=C(N[C@H]1NC[C@H]2CCC[C@H]2N1)N[C@@H](O)C[C@@H]1CCCCN1: 21

**C14H25N3O6S**

- CC(C)[C@H]1CCOC[C@@](OCO)(N(C)c2cc(S(N)(=O)=O)no2)C1: 0
- CC(C)[C@H]1CCOC[C@](OCO)(N(C)c2cc(S(N)(=O)=O)no2)C1: 12

**C11H11N3O**

- [N-]=[N+]=NC(=O)C/C=C/Cc1ccccc1: 0
- [N-]=[N+]=NC(=O)C/C=C\Cc1ccccc1: 4

**C11H17NS**

- N#C[C@H]1CC[C@@H]2CCSC[C@H]2CC1: 0
- N#C[C@H]1CC[C@H]2CCSC[C@@H]2CC1: 0
- N#C[C@H]1CC[C@@H]2CCSC[C@@H]2CC1: 4
- N#C[C@H]1CC[C@H]2CCSC[C@H]2CC1: 13

**C14H23ClS**

- S[C@H]1[C@H](Cl)[C@H]1C/C=C\C1CCCCCCC1: 0
- S[C@H]1[C@H](Cl)[C@H]1C/C=C/C1CCCCCCC1: 3
- S[C@H]1[C@H](Cl)[C@@H]1C/C=C/C1CCCCCCC1: 3
- S[C@H]1[C@@H](Cl)[C@H]1C/C=C\C1CCCCCCC1: 9

**C6H12N2O3S2**

- CC(=O)[C@H]1NC[C@H](S(N)(=O)=O)CS1: 0
- CC(=O)[C@H]1NC[C@@H](S(N)(=O)=O)CS1: 12